## Computed vibrations of COC(=O)[C@@H](C)CCC(C)C, C9H18O2 (gas phase, harmonic)

Harmonic vibrations (cm^-1): 15, 32, 60, 113, 124, 148, 164, 215, 224, 230, 244, 258, 269, 328, 351, 405, 415, 464, 522, 651, 771, 780, 841, 857, 922, 930, 955, 969, 987, 1027, 1048, 1066, 1101, 1135, 1156, 1186, 1194, 1205, 1212, 1228, 1259, 1288, 1329, 1336, 1370, 1381, 1402, 1406, 1409, 1416, 1424, 1478, 1480, 1493, 1496, 1497, 1502, 1505, 1508, 1511, 1513, 1519, 1791, 3002, 3018, 3025, 3029, 3038, 3041, 3051, 3065, 3066, 3090, 3096, 3102, 3110, 3116, 3122, 3124, 3146, 3180
Zero-point energy: 163.7 kcal/mol
Entropy at 298.15 K (vibrations below 60 cm^-1 counted as 60): 486.1 J/(mol K)
Rotational constants (GHz): 1.746, 0.523, 0.441